Calculated isomers (gas phase, 298.15 K, machine-learned potential, ±1.1 kJ/mol):

**C9H11NO2S**

isomer                         ΔH relative to the lowest isomer listed (kJ/mol)
c1noc2c1[C@@H]1SCCC[C@H]1OC2   0
c1noc2c1[C@@H]1SCCC[C@@H]1OC2  6

**C10H18O**

isomer                          ΔH relative to the lowest isomer listed (kJ/mol)
CC(=O)[C@@H]1CC[C@H]1C(C)(C)C   0
CC(=O)[C@@H]1CC[C@@H]1C(C)(C)C  15

**C13H15N5O3**

isomer                                  ΔH relative to the lowest isomer listed (kJ/mol)
Cc1ccccc1/N=C/Nc1n[nH]c(CO)c1/C(O)=N\O  29
Cc1ccccc1/N=C\Nc1n[nH]c(CO)c1/C(O)=N\O  22
Cc1ccccc1/N=C/Nc1n[nH]c(CO)c1/C(O)=N/O  1
Cc1ccccc1/N=C\Nc1n[nH]c(CO)c1/C(O)=N/O  0

**C4H10N2Si**

isomer                  ΔH relative to the lowest isomer listed (kJ/mol)
N#C[C@@H]([SiH3])CCN    20
C[Si](C)(C)C=[N+]=[N-]  0
CC[C@@](N)([SiH3])C#N   27
N#CCC[SiH2]CN           7